A distorted molecule, calculated positions (Å) and forces (eV/Å, ±0.009). Atoms in the order of the SMILES, hydrogens last

C=CO[C@@H](/C=C/CCl)B(O)O:

Energy above the relaxed shape: 0.41 eV

atom x y z Fx Fy Fz
C1 0.18 2.13 1.59 1.44 0.16 -0.28
C2 -1.07 1.90 1.27 -0.55 -0.45 -0.64
O3 -1.52 1.09 0.28 -0.57 0.05 -0.04
C4 -0.56 0.43 -0.57 -1.00 0.21 0.69
C5 0.10 -0.65 0.18 4.40 -1.82 -0.14
C6 1.47 -1.00 0.02 -5.61 0.59 1.23
C7 2.07 -2.14 0.69 0.36 -0.50 0.43
Cl8 3.41 -1.58 1.78 -0.19 -0.21 -0.14
B9 -1.40 -0.08 -1.82 0.21 -0.05 -0.02
O10 -2.73 0.15 -1.93 -0.53 0.67 0.77
O11 -0.73 -0.76 -2.77 -0.57 -0.57 -1.01
H12 1.02 1.67 1.03 -0.59 0.40 0.65
H13 0.37 2.87 2.35 0.20 -0.12 0.08
H14 -1.90 2.37 1.78 -0.16 0.05 0.13
H15 0.16 1.15 -0.87 0.65 0.50 -0.46
H16 -0.47 -1.27 0.86 -0.29 0.13 0.01
H17 2.02 -0.42 -0.63 1.46 1.14 -1.34
H18 1.35 -2.70 1.29 0.08 0.16 0.09
H19 2.51 -2.82 -0.02 0.28 -0.10 -0.03
H20 -3.04 0.69 -1.17 0.32 -0.59 -0.68
H21 -1.34 -1.07 -3.48 0.68 0.36 0.71